**Enthalpies of isomers (computed, gas phase, 298.15 K)**

C15H20O2 (±0.7 kcal/mol)

| isomer | ΔH relative to the lowest isomer listed (kcal/mol) |
| --- | --- |
| C=CO[C@H](/C=C/C(C)C)c1ccc(OC)cc1 | 44.7 |
| C=CCC[C@H](C)OC(=O)CCc1ccccc1 | 3.3 |
| C=C(C)C[C@H](C)OC(=O)CCc1ccccc1 | 0.0 |

C4H5ClN2 (±0.3 kcal/mol)

| isomer | ΔH relative to the lowest isomer listed (kcal/mol) |
| --- | --- |
| N#CC/N=C/CCl | 23.2 |
| C/N=C(\C#N)CCl | 22.0 |
| N#CC/C=N/CCl | 21.5 |
| Cc1cc(Cl)n[nH]1 | 9.7 |
| Nc1ccc(Cl)[nH]1 | 6.4 |
| ClCc1cnc[nH]1 | 0.0 |

C6H8FNO3 (±0.2 kcal/mol)

| isomer | ΔH relative to the lowest isomer listed (kcal/mol) |
| --- | --- |
| CC(=O)N[C@H]1C[C@@H](F)OC1=O | 1.8 |
| CC(=O)N[C@H]1C[C@H](F)OC1=O | 0.0 |

C18H23F2O2P (±0.3 kcal/mol)

| isomer | ΔH relative to the lowest isomer listed (kcal/mol) |
| --- | --- |
| C#C[C@H]1[C@H](Oc2ccco2)[C@@H](C(=C)P(C)C)CCC[C@@H]1C(F)F | 1.8 |
| C#C[C@H]1[C@H](Oc2ccco2)[C@H](C(=C)P(C)C)CCC[C@H]1C(F)F | 0.2 |
| C#C[C@H]1[C@H](Oc2ccco2)[C@H](C(=C)P(C)C)CCC[C@@H]1C(F)F | 0.2 |
| C#C[C@H]1[C@H](Oc2ccco2)[C@@H](C(=C)P(C)C)CCC[C@H]1C(F)F | 0.0 |

C15H20N2O4 (±0.9 kcal/mol)

| isomer | ΔH relative to the lowest isomer listed (kcal/mol) |
| --- | --- |
| O=C(Oc1cnoc1)[C@H]1[C@H]2COCC[C@H]2[C@H]2NCCC[C@@H]21 | 29.8 |
| O=C(O)N1CCCO[C@H](OCc2cccnc2)[C@H]2CC[C@@H]21 | 0.0 |

C11H14O2 (±0.2 kcal/mol)

| isomer | ΔH relative to the lowest isomer listed (kcal/mol) |
| --- | --- |
| O/C(=C/C1CCC1)Cc1ccco1 | 1.4 |
| O/C(=C\C1CCC1)Cc1ccco1 | 0.0 |

C10H15NO2 (±0.2 kcal/mol)

| isomer | ΔH relative to the lowest isomer listed (kcal/mol) |
| --- | --- |
| C#C[C@H]1CCCCCO[C@@H]1C(N)=O | 1.6 |
| C#C[C@H]1CCCCCO[C@H]1C(N)=O | 0.0 |

C12H13NO4 (±0.3 kcal/mol)

| isomer | ΔH relative to the lowest isomer listed (kcal/mol) |
| --- | --- |
| COc1ccc(/C=N\C(=O)COC(C)=O)cc1 | 2.4 |
| COc1ccc(/C=N/C(=O)COC(C)=O)cc1 | 0.0 |